Computed conformers (gas phase, atoms numbered as in the SMILES, hydrogens last, machine-learned potential, ±0.1 kcal/mol):

NS(=O)(=O)c1ncc2ccccc2n1

conformer,shape,energy above the lowest (kcal/mol)
1,H15-N1-S2-O3 -46°; N1-S2-C5-N6 -172°,0.00
2,H15-N1-S2-O3 -55°; N1-S2-C5-N6 -38°,0.22
3,H15-N1-S2-O3 1°; N1-S2-C5-N6 180°,2.16
4,H15-N1-S2-O3 -136°; N1-S2-C5-N6 1°,2.95

C=C(C)[C@](N)(C#N)CCF

conformer,shape,energy above the lowest (kcal/mol)
1,C1-C2-C4-N5 116°; C2-C4-N5-H16 -66°; C2-C4-C8-C9 169°; C4-C8-C9-F10 64°,0.00
2,C1-C2-C4-N5 117°; C2-C4-N5-H16 178°; C2-C4-C8-C9 58°; C4-C8-C9-F10 179°,0.71
3,C1-C2-C4-N5 -16°; C2-C4-N5-H16 169°; C2-C4-C8-C9 -75°; C4-C8-C9-F10 -85°,1.90
4,C1-C2-C4-N5 -122°; C2-C4-N5-H16 -65°; C2-C4-C8-C9 171°; C4-C8-C9-F10 66°,2.02
5,C1-C2-C4-N5 -18°; C2-C4-N5-H16 -56°; C2-C4-C8-C9 178°; C4-C8-C9-F10 -175°,2.08

CC(=O)N[C@H](O)/C=C/C(=O)Cl

conformer,shape,energy above the lowest (kcal/mol)
1,C1-C2-N4-C5 176°; C2-N4-C5-O6 -63°; N4-C5-O6-H17 66°; N4-C5-C7-C8 124°; C7-C8-C9-O10 180°; hydrogen bond O6-H···O3 2.24 Å,0.00
2,C1-C2-N4-C5 174°; C2-N4-C5-O6 -61°; N4-C5-O6-H17 65°; N4-C5-C7-C8 124°; C7-C8-C9-O10 -3°; hydrogen bond O6-H···O3 2.22 Å,0.25
3,C1-C2-N4-C5 -177°; C2-N4-C5-O6 54°; N4-C5-O6-H17 -58°; N4-C5-C7-C8 140°; C7-C8-C9-O10 -180°; hydrogen bond O6-H···O3 2.07 Å,1.83
4,C1-C2-N4-C5 -176°; C2-N4-C5-O6 52°; N4-C5-O6-H17 -57°; N4-C5-C7-C8 -118°; C7-C8-C9-O10 -178°; hydrogen bond O6-H···O3 2.05 Å,1.96
5,C1-C2-N4-C5 -173°; C2-N4-C5-O6 50°; N4-C5-O6-H17 -59°; N4-C5-C7-C8 -12°; C7-C8-C9-O10 1°; hydrogen bond O6-H···O3 2.04 Å,2.48

C=C[C@H](O/C=C/CC#N)c1cccs1

conformer,shape,energy above the lowest (kcal/mol)
1,C1-C2-C3-O4 134°; C2-C3-O4-C5 164°; C3-O4-C5-C6 2°; C5-C6-C7-C8 1°; C2-C3-C10-C11 -98°,0.00
2,C1-C2-C3-O4 2°; C2-C3-O4-C5 171°; C3-O4-C5-C6 166°; C5-C6-C7-C8 3°; C2-C3-C10-C11 -134°,0.18
3,C1-C2-C3-O4 -125°; C2-C3-O4-C5 166°; C3-O4-C5-C6 2°; C5-C6-C7-C8 0°; C2-C3-C10-C11 85°,0.48
4,C1-C2-C3-O4 0°; C2-C3-O4-C5 167°; C3-O4-C5-C6 0°; C5-C6-C7-C8 -120°; C2-C3-C10-C11 -104°,0.54
5,C1-C2-C3-O4 6°; C2-C3-O4-C5 82°; C3-O4-C5-C6 -7°; C5-C6-C7-C8 1°; C2-C3-C10-C11 -132°,0.92